**Conformers (calculated, isolated molecules, atoms numbered as in the SMILES, hydrogens last, machine-learned potential, ±0.1 kcal/mol)**

CCOCOCB(O)O:

| conformer | shape | ΔE (kcal/mol) |
| --- | --- | --- |
| 1 | C1-C2-O3-C4 180°; C2-O3-C4-O5 68°; O3-C4-O5-C6 65°; C4-O5-C6-B7 -179°; O5-C6-B7-O8 0°; hydrogen bond O8-H···O5 2.16 Å | 0.00 |
| 2 | C1-C2-O3-C4 -85°; C2-O3-C4-O5 -71°; O3-C4-O5-C6 -65°; C4-O5-C6-B7 180°; O5-C6-B7-O8 179°; hydrogen bond O9-H···O5 2.15 Å | 1.12 |
| 3 | C1-C2-O3-C4 -86°; C2-O3-C4-O5 -74°; O3-C4-O5-C6 177°; C4-O5-C6-B7 177°; O5-C6-B7-O8 -3°; hydrogen bond O8-H···O5 2.15 Å | 3.41 |
| 4 | C1-C2-O3-C4 177°; C2-O3-C4-O5 67°; O3-C4-O5-C6 67°; C4-O5-C6-B7 88°; O5-C6-B7-O8 -170°; hydrogen bond O9-H···O5 2.24 Å | 4.32 |
| 5 | C1-C2-O3-C4 -177°; C2-O3-C4-O5 -71°; O3-C4-O5-C6 178°; C4-O5-C6-B7 176°; O5-C6-B7-O8 -4°; hydrogen bond O8-H···O5 2.15 Å | 4.91 |

CC(=O)N[C@@H]1C[C@@]2(C)C[C@@H]2O[C@H]1S(=O)(=O)C1CCCCCCC1:

| conformer | shape | ΔE (kcal/mol) |
| --- | --- | --- |
| 1 | C1-C2-N4-C5 166°; C2-N4-C5-C6 71°; O11-C12-S13-O14 76°; C12-S13-C16-C17 -57° | 0.00 |
| 2 | C1-C2-N4-C5 166°; C2-N4-C5-C6 71°; O11-C12-S13-O14 -149°; C12-S13-C16-C17 81° | 0.78 |
| 3 | C1-C2-N4-C5 169°; C2-N4-C5-C6 68°; O11-C12-S13-O14 57°; C12-S13-C16-C17 -54° | 0.90 |
| 4 | C1-C2-N4-C5 172°; C2-N4-C5-C6 67°; O11-C12-S13-O14 -171°; C12-S13-C16-C17 -51° | 3.01 |

CC(=O)N[C@@H]1C[C@]2(C)C[C@@H]2O[C@H]1S(=O)(=O)C1CCCCCCC1:

| conformer | shape | ΔE (kcal/mol) |
| --- | --- | --- |
| 1 | C1-C2-N4-C5 174°; C2-N4-C5-C6 63°; O11-C12-S13-O14 49°; C12-S13-C16-C17 -60° | 0.00 |
| 2 | C1-C2-N4-C5 174°; C2-N4-C5-C6 63°; O11-C12-S13-O14 53°; C12-S13-C16-C17 73° | 0.71 |
| 3 | C1-C2-N4-C5 -166°; C2-N4-C5-C6 -73°; O11-C12-S13-O14 -167°; C12-S13-C16-C17 -52° | 1.95 |
| 4 | C1-C2-N4-C5 -180°; C2-N4-C5-C6 -150°; O11-C12-S13-O14 -30°; C12-S13-C16-C17 67° | 2.00 |
| 5 | C1-C2-N4-C5 172°; C2-N4-C5-C6 64°; O11-C12-S13-O14 50°; C12-S13-C16-C17 -161° | 2.99 |

CC(=O)N[C@@H]1C[C@]2(C)C[C@H]2O[C@@H]1S(=O)(=O)C1CCCCCCC1:

| conformer | shape | ΔE (kcal/mol) |
| --- | --- | --- |
| 1 | C1-C2-N4-C5 -171°; C2-N4-C5-C6 -72°; O11-C12-S13-O14 174°; C12-S13-C16-C17 56°; hydrogen bond N4-H···O15 2.03 Å | 0.00 |
| 2 | C1-C2-N4-C5 -170°; C2-N4-C5-C6 -72°; O11-C12-S13-O14 -61°; C12-S13-C16-C17 -79°; hydrogen bond N4-H···O14 2.00 Å | 0.75 |
| 3 | C1-C2-N4-C5 166°; C2-N4-C5-C6 54°; O11-C12-S13-O14 -58°; C12-S13-C16-C17 63° | 1.04 |
| 4 | C1-C2-N4-C5 167°; C2-N4-C5-C6 55°; O11-C12-S13-O14 -62°; C12-S13-C16-C17 -175° | 1.81 |
| 5 | C1-C2-N4-C5 -174°; C2-N4-C5-C6 -72°; O11-C12-S13-O14 -56°; C12-S13-C16-C17 -79°; hydrogen bond N4-H···O14 2.04 Å | 2.08 |

COC(CCN)(OC)C1CC1:

| conformer | shape | ΔE (kcal/mol) |
| --- | --- | --- |
| 1 | C1-O2-C3-C4 56°; O2-C3-C4-C5 55°; C3-C4-C5-N6 -171°; C4-C5-N6-H19 180°; O2-C3-O7-C8 -61° | 0.00 |
| 2 | C1-O2-C3-C4 -178°; O2-C3-C4-C5 70°; C3-C4-C5-N6 -175°; C4-C5-N6-H19 67°; O2-C3-O7-C8 62° | 0.13 |
| 3 | C1-O2-C3-C4 -56°; O2-C3-C4-C5 -174°; C3-C4-C5-N6 -73°; C4-C5-N6-H19 -68°; O2-C3-O7-C8 60°; hydrogen bond N6-H···O7 2.24 Å | 0.20 |
| 4 | C1-O2-C3-C4 55°; O2-C3-C4-C5 55°; C3-C4-C5-N6 88°; C4-C5-N6-H19 -55°; O2-C3-O7-C8 -60° | 0.88 |
| 5 | C1-O2-C3-C4 -179°; O2-C3-C4-C5 72°; C3-C4-C5-N6 91°; C4-C5-N6-H19 179°; O2-C3-O7-C8 62° | 1.17 |

CN([C@@H]1CCNC[C@@H]1NO)[C@H]1CC[C@@H]2CCC[C@@H]21:

| conformer | shape | ΔE (kcal/mol) |
| --- | --- | --- |
| 1 | C1-N2-C3-C4 60°; C7-C8-N9-O10 -61°; C8-N9-O10-H32 37°; C1-N2-C11-C12 -177°; N2 on C3 equatorial; N9 on C8 axial; hydrogen bond O10-H···N6 1.95 Å | 0.00 |
| 2 | C1-N2-C3-C4 27°; C7-C8-N9-O10 72°; C8-N9-O10-H32 -129°; C1-N2-C11-C12 168°; N2 on C3 equatorial; N9 on C8 axial | 0.70 |
| 3 | C1-N2-C3-C4 13°; C7-C8-N9-O10 70°; C8-N9-O10-H32 53°; C1-N2-C11-C12 163°; N2 on C3 equatorial; N9 on C8 axial | 1.19 |
| 4 | C1-N2-C3-C4 -170°; C7-C8-N9-O10 -70°; C8-N9-O10-H32 53°; C1-N2-C11-C12 -69°; N2 on C3 equatorial; N9 on C8 axial; hydrogen bond O10-H···N6 1.99 Å | 1.38 |
| 5 | C1-N2-C3-C4 56°; C7-C8-N9-O10 64°; C8-N9-O10-H32 -119°; C1-N2-C11-C12 -69°; N2 on C3 equatorial; N9 on C8 axial | 2.97 |